Conformers, computed (gas phase, atoms numbered as in the SMILES, hydrogens last, from a machine-learned potential, ±0.1 kcal/mol)

C(=C/c1cccc(CS[C@H]2CCCCCN2)n1)/c1cnncn1

{"conformer": "1", "shape": "C1-C2-C3-C4 172°; C6-C7-C8-S9 -89°; C7-C8-S9-C10 -157°; C8-S9-C10-C11 -64°; C2-C1-C18-C19 -42°; hydrogen bond N16-H···N20 2.15 Å", "delta_e_kcal_per_mol": 0.00}
{"conformer": "2", "shape": "C1-C2-C3-C4 176°; C6-C7-C8-S9 -67°; C7-C8-S9-C10 -61°; C8-S9-C10-C11 -50°; C2-C1-C18-C19 51°", "delta_e_kcal_per_mol": 0.15}
{"conformer": "3", "shape": "C1-C2-C3-C4 168°; C6-C7-C8-S9 -54°; C7-C8-S9-C10 -70°; C8-S9-C10-C11 86°; C2-C1-C18-C19 -46°", "delta_e_kcal_per_mol": 1.74}
{"conformer": "4", "shape": "C1-C2-C3-C4 -42°; C6-C7-C8-S9 -77°; C7-C8-S9-C10 -53°; C8-S9-C10-C11 -178°; C2-C1-C18-C19 -40°", "delta_e_kcal_per_mol": 3.40}

C(=C\c1cccc(CS[C@H]2CCCCCN2)n1)/c1cnncn1

{"conformer": "1", "shape": "C1-C2-C3-C4 -177°; C6-C7-C8-S9 -74°; C7-C8-S9-C10 -58°; C8-S9-C10-C11 -175°; C2-C1-C18-C19 5°; hydrogen bond N16-H···N17 2.25 Å", "delta_e_kcal_per_mol": 0.00}
{"conformer": "2", "shape": "C1-C2-C3-C4 179°; C6-C7-C8-S9 -74°; C7-C8-S9-C10 -61°; C8-S9-C10-C11 97°; C2-C1-C18-C19 -180°", "delta_e_kcal_per_mol": 1.34}
{"conformer": "3", "shape": "C1-C2-C3-C4 -10°; C6-C7-C8-S9 -76°; C7-C8-S9-C10 -58°; C8-S9-C10-C11 -175°; C2-C1-C18-C19 178°; hydrogen bond N16-H···N17 2.26 Å", "delta_e_kcal_per_mol": 1.72}
{"conformer": "4", "shape": "C1-C2-C3-C4 177°; C6-C7-C8-S9 -77°; C7-C8-S9-C10 -66°; C8-S9-C10-C11 -54°; C2-C1-C18-C19 -180°", "delta_e_kcal_per_mol": 2.67}
{"conformer": "5", "shape": "C1-C2-C3-C4 180°; C6-C7-C8-S9 -78°; C7-C8-S9-C10 154°; C8-S9-C10-C11 180°; C2-C1-C18-C19 -177°", "delta_e_kcal_per_mol": 2.83}

O=C(c1cnno1)[C@H]1CC[C@H]2C[C@H](OC(F)(F)F)C[C@H]2C1

{"conformer": "1", "shape": "O1-C2-C3-C4 -12°; O1-C2-C8-C9 -5°; C12-C13-O14-C15 153°; C13-O14-C15-F16 -65°; C2 on C8 axial; C12 on C11 equatorial; C19 on C20 axial", "delta_e_kcal_per_mol": 0.00}
{"conformer": "2", "shape": "O1-C2-C3-C4 -4°; O1-C2-C8-C9 -21°; C12-C13-O14-C15 147°; C13-O14-C15-F16 56°", "delta_e_kcal_per_mol": 0.67}
{"conformer": "3", "shape": "O1-C2-C3-C4 1°; O1-C2-C8-C9 -110°; C12-C13-O14-C15 150°; C13-O14-C15-F16 -63°", "delta_e_kcal_per_mol": 0.95}
{"conformer": "4", "shape": "O1-C2-C3-C4 -4°; O1-C2-C8-C9 -19°; C12-C13-O14-C15 68°; C13-O14-C15-F16 42°", "delta_e_kcal_per_mol": 1.01}
{"conformer": "5", "shape": "O1-C2-C3-C4 -1°; O1-C2-C8-C9 123°; C12-C13-O14-C15 99°; C13-O14-C15-F16 -176°", "delta_e_kcal_per_mol": 1.52}